# Conformers of CC(=O)c1cccc(C(=O)CS)c1, calculated (isolated molecules, atoms numbered as in the SMILES, hydrogens last, ±0.004 eV)

conformer,shape,energy above the lowest (eV)
1,C1-C2-C4-C5 -1°; C7-C8-C9-O10 1°; C8-C9-C11-S12 -79°; C9-C11-S12-H22 -61°,0.000
2,C1-C2-C4-C5 -177°; C7-C8-C9-O10 7°; C8-C9-C11-S12 -80°; C9-C11-S12-H22 -57°,0.005
3,C1-C2-C4-C5 1°; C7-C8-C9-O10 0°; C8-C9-C11-S12 178°; C9-C11-S12-H22 3°,0.008
4,C1-C2-C4-C5 3°; C7-C8-C9-O10 -7°; C8-C9-C11-S12 -77°; C9-C11-S12-H22 73°,0.021
5,C1-C2-C4-C5 180°; C7-C8-C9-O10 -170°; C8-C9-C11-S12 77°; C9-C11-S12-H22 -65°,0.029